Conformers, calculated (isolated molecules, atoms numbered as in the SMILES, hydrogens last, ±0.4 kJ/mol):

CN(C)/C(CCc1ccccc1)=N/O

conformer: shape, ΔE (kJ/mol)
1: C1-N2-C4-C5 45°; N2-C4-C5-C6 -115°; C4-C5-C6-C7 58°; C5-C6-C7-C8 89°; C4-N13-O14-H30 175°, 0.00
2: C1-N2-C4-C5 28°; N2-C4-C5-C6 90°; C4-C5-C6-C7 -70°; C5-C6-C7-C8 89°; C4-N13-O14-H30 -176°, 6.34
3: C1-N2-C4-C5 -35°; N2-C4-C5-C6 -93°; C4-C5-C6-C7 64°; C5-C6-C7-C8 -96°; C4-N13-O14-H30 177°, 6.73
4: C1-N2-C4-C5 47°; N2-C4-C5-C6 60°; C4-C5-C6-C7 59°; C5-C6-C7-C8 81°; C4-N13-O14-H30 176°, 6.88
5: C1-N2-C4-C5 171°; N2-C4-C5-C6 -91°; C4-C5-C6-C7 -179°; C5-C6-C7-C8 -99°; C4-N13-O14-H30 179°, 7.48

CN(C)/C(CO)=N/O

1: C1-N2-C4-C5 53°; N2-C4-C5-O6 -117°; C4-C5-O6-H17 -61°; C4-N7-O8-H18 179°; hydrogen bond O6-H···O8 2.17 Å, 0.00
2: C1-N2-C4-C5 173°; N2-C4-C5-O6 -114°; C4-C5-O6-H17 -58°; C4-N7-O8-H18 -179°; hydrogen bond O6-H···O8 2.00 Å, 5.23
3: C1-N2-C4-C5 169°; N2-C4-C5-O6 -19°; C4-C5-O6-H17 -23°; C4-N7-O8-H18 -176°, 6.88

CN(C)/C(CO)=N\O

1: C1-N2-C4-C5 -165°; N2-C4-C5-O6 -85°; C4-C5-O6-H17 -60°; C4-N7-O8-H18 179°, 0.00
2: C1-N2-C4-C5 99°; N2-C4-C5-O6 -59°; C4-C5-O6-H17 -70°; C4-N7-O8-H18 -12°, 1.70
3: C1-N2-C4-C5 57°; N2-C4-C5-O6 43°; C4-C5-O6-H17 -16°; C4-N7-O8-H18 180°, 2.63
4: C1-N2-C4-C5 98°; N2-C4-C5-O6 78°; C4-C5-O6-H17 66°; C4-N7-O8-H18 -11°, 5.64

CN(C)/C(C[SiH3])=N/O

1: C1-N2-C4-C5 -179°; N2-C4-C5-Si6 -103°; C4-N7-O8-H20 179°, 0.00
2: C1-N2-C4-C5 42°; N2-C4-C5-Si6 67°; C4-N7-O8-H20 -179°, 0.80

CN(C)/C(Cc1ccc(C#N)cc1)=N/O

1: C1-N2-C4-C5 -43°; N2-C4-C5-C6 92°; C4-C5-C6-C7 43°; C4-N14-O15-H28 -174°, 0.00
2: C1-N2-C4-C5 34°; N2-C4-C5-C6 68°; C4-C5-C6-C7 -133°; C4-N14-O15-H28 -177°, 3.84

CN(C)/C(Cc1ccc(C#N)cc1)=N\O

1: C1-N2-C4-C5 15°; N2-C4-C5-C6 65°; C4-C5-C6-C7 40°; C4-N14-O15-H28 175°, 0.00
2: C1-N2-C4-C5 -35°; N2-C4-C5-C6 86°; C4-C5-C6-C7 40°; C4-N14-O15-H28 -180°, 5.02
3: C1-N2-C4-C5 -96°; N2-C4-C5-C6 68°; C4-C5-C6-C7 59°; C4-N14-O15-H28 12°, 5.23